# Enthalpies of isomers, calculated (isolated molecules, 298.15 K)

## C6H7NO2 (±0.8 kJ/mol)

isomer,enthalpy above the lowest of these (kJ/mol)
C=C/C=C/C=C/[N+](=O)[O-],0.0
C=C/C=C\C=C\[N+](=O)[O-],6.6
C=C/C=C/C=C\[N+](=O)[O-],8.5
C=C/C=C\C=C/[N+](=O)[O-],17.9

## C16H31NO2SSi (±4 kJ/mol)

isomer,enthalpy above the lowest of these (kJ/mol)
C[C@@H]1SCC[C@H]1C(=O)C[C@H](N)[C@@H]1CC[C@@H]([Si](C)(C)C)CO1,0.0
C[Si](C)(C)[C@@H]1COCCN[C@H]1S[C@@H]1CCC[C@H]2OCC[C@@H]21,88.7

## C10H14O (±0.9 kJ/mol)

isomer,enthalpy above the lowest of these (kJ/mol)
CC#C[C@@H](C=O)/C=C/C(C)C,0.0
CC#C[C@@H](C=O)/C=C\C(C)C,5.1

## C16H18 (±3 kJ/mol)

isomer,enthalpy above the lowest of these (kJ/mol)
C=C(C)[C@H]1C=C[C@@H](Cc2ccccc2)C=C1,0.0
c1ccc([C@H]2C=C[C@@H](C3CCC3)C=C2)cc1,34.2